Calculated conformers (gas phase, atoms numbered as in the SMILES, hydrogens last, machine-learned potential, ±0.004 eV)

Nc1ccc(C[C@](N)(O)Br)cc1:

conformer	shape	ΔE (eV)
1	H13-N1-C2-C3 -27°; C4-C5-C6-C7 -84°; C5-C6-C7-N8 171°; C6-C7-N8-H19 60°; C6-C7-O9-H21 -50°	0.000
2	H13-N1-C2-C3 157°; C4-C5-C6-C7 87°; C5-C6-C7-N8 -49°; C6-C7-N8-H19 53°; C6-C7-O9-H21 -68°	0.009
3	H13-N1-C2-C3 -27°; C4-C5-C6-C7 -100°; C5-C6-C7-N8 55°; C6-C7-N8-H19 -47°; C6-C7-O9-H21 166°	0.087
4	H13-N1-C2-C3 158°; C4-C5-C6-C7 88°; C5-C6-C7-N8 -51°; C6-C7-N8-H19 -56°; C6-C7-O9-H21 174°	0.125

Nc1ccc(C[C@](N)(O)CC(=O)O)cc1:

conformer	shape	ΔE (eV)
1	H16-N1-C2-C3 -157°; C4-C5-C6-C7 -91°; C5-C6-C7-N8 175°; C6-C7-N8-H22 -49°; C6-C7-O9-H24 -52°; hydrogen bond O13-H···N8 1.81 Å	0.000
2	H16-N1-C2-C3 156°; C4-C5-C6-C7 85°; C5-C6-C7-N8 63°; C6-C7-N8-H22 -48°; C6-C7-O9-H24 52°; hydrogen bond O13-H···N8 1.80 Å	0.010
3	H16-N1-C2-C3 -156°; C4-C5-C6-C7 -105°; C5-C6-C7-N8 -75°; C6-C7-N8-H22 -61°; C6-C7-O9-H24 -65°; hydrogen bond O9-H···O12 2.07 Å	0.046
4	H16-N1-C2-C3 -157°; C4-C5-C6-C7 77°; C5-C6-C7-N8 48°; C6-C7-N8-H22 71°; C6-C7-O9-H24 157°; hydrogen bond N8-H···O12 2.19 Å	0.094
5	H16-N1-C2-C3 -157°; C4-C5-C6-C7 -91°; C5-C6-C7-N8 62°; C6-C7-N8-H22 -56°; C6-C7-O9-H24 54°	0.100

Nc1ccc(C[C@](N)(O)CF)cc1:

conformer	shape	ΔE (eV)
1	H14-N1-C2-C3 27°; C4-C5-C6-C7 -98°; C5-C6-C7-N8 57°; C6-C7-N8-H20 -51°; C6-C7-O9-H22 -74°	0.000
2	H14-N1-C2-C3 -156°; C4-C5-C6-C7 -73°; C5-C6-C7-N8 -170°; C6-C7-N8-H20 -66°; C6-C7-O9-H22 -171°	0.017
3	H14-N1-C2-C3 -27°; C4-C5-C6-C7 -100°; C5-C6-C7-N8 -68°; C6-C7-N8-H20 -55°; C6-C7-O9-H22 -71°	0.029
4	H14-N1-C2-C3 27°; C4-C5-C6-C7 -91°; C5-C6-C7-N8 63°; C6-C7-N8-H20 -54°; C6-C7-O9-H22 57°	0.036
5	H14-N1-C2-C3 -157°; C4-C5-C6-C7 -80°; C5-C6-C7-N8 -179°; C6-C7-N8-H20 171°; C6-C7-O9-H22 79°	0.055

Nc1ccc(C[C@](N)(O)Cc2ccccc2)cc1:

conformer	shape	ΔE (eV)
1	H19-N1-C2-C3 -28°; C4-C5-C6-C7 79°; C5-C6-C7-N8 54°; C6-C7-N8-H25 -180°; C6-C7-O9-H27 -179°	0.000
2	H19-N1-C2-C3 27°; C4-C5-C6-C7 -92°; C5-C6-C7-N8 64°; C6-C7-N8-H25 -171°; C6-C7-O9-H27 59°	0.031
3	H19-N1-C2-C3 27°; C4-C5-C6-C7 74°; C5-C6-C7-N8 -72°; C6-C7-N8-H25 176°; C6-C7-O9-H27 -180°	0.039
4	H19-N1-C2-C3 -27°; C4-C5-C6-C7 -83°; C5-C6-C7-N8 174°; C6-C7-N8-H25 -176°; C6-C7-O9-H27 -57°	0.058
5	H19-N1-C2-C3 -26°; C4-C5-C6-C7 -95°; C5-C6-C7-N8 -60°; C6-C7-N8-H25 54°; C6-C7-O9-H27 74°	0.075

Nc1ccc(C[C@](N)(O)c2ccccc2)cc1:

conformer	shape	ΔE (eV)
1	H18-N1-C2-C3 -27°; C4-C5-C6-C7 -94°; C5-C6-C7-N8 175°; C6-C7-N8-H24 -65°; C6-C7-O9-H26 -45°	0.000
2	H18-N1-C2-C3 27°; C4-C5-C6-C7 81°; C5-C6-C7-N8 53°; C6-C7-N8-H24 178°; C6-C7-O9-H26 -178°	0.037
3	H18-N1-C2-C3 28°; C4-C5-C6-C7 -81°; C5-C6-C7-N8 -176°; C6-C7-N8-H24 178°; C6-C7-O9-H26 -172°	0.043
4	H18-N1-C2-C3 -26°; C4-C5-C6-C7 -87°; C5-C6-C7-N8 -63°; C6-C7-N8-H24 47°; C6-C7-O9-H26 78°	0.048
5	H18-N1-C2-C3 156°; C4-C5-C6-C7 -93°; C5-C6-C7-N8 -67°; C6-C7-N8-H24 176°; C6-C7-O9-H26 -175°	0.058

C#CC(C)(O)O:

conformer	shape	ΔE (eV)
1	C2-C3-O5-H11 179°; C2-C3-O6-H12 54°	0.000
2	C2-C3-O5-H11 -43°; C2-C3-O6-H12 42°	0.030
3	C2-C3-O5-H11 168°; C2-C3-O6-H12 -162°	0.202

12
C#CC(C)(O)O conformer 1, 0.000 eV
C -0.2452 2.3998 -0.4193
C -0.2125 1.2008 -0.3181
C -0.1902 -0.2637 -0.1464
C 0.9068 -0.6970 0.8052
O -0.0058 -0.7999 -1.4360
O -1.3986 -0.7207 0.4116
H -0.2723 3.4564 -0.5188
H 0.7598 -0.2397 1.7796
H 1.8733 -0.4048 0.4050
H 0.8662 -1.7803 0.9152
H 0.0311 -1.7555 -1.3338
H -2.1125 -0.3956 -0.1443

12
C#CC(C)(O)O conformer 2, 0.030 eV
C 0.4903 1.4590 -1.7567
C 0.2419 0.6503 -0.8984
C -0.0567 -0.3880 0.1099
C -0.2873 0.1878 1.4875
O 1.0376 -1.2681 0.2175
O -1.2378 -1.0666 -0.2483
H 0.7080 2.1822 -2.5030
H -1.1333 0.8682 1.4658
H 0.6028 0.7121 1.8216
H -0.5002 -0.6372 2.1628
H 1.3589 -1.4691 -0.6647
H -1.2243 -1.2305 -1.1942

12
C#CC(C)(O)O conformer 3, 0.202 eV
C -1.7975 0.8845 1.5613
C -1.0356 0.2830 0.8514
C -0.0720 -0.3953 -0.0284
C 0.9309 0.5952 -0.6024
O -0.8270 -0.9929 -1.0569
O 0.5810 -1.3624 0.7618
H -2.4799 1.3982 2.1911
H 1.4868 1.0730 0.1997
H 0.4156 1.3510 -1.1885
H 1.6316 0.0633 -1.2514
H -0.2204 -1.2729 -1.7471
H 1.3865 -1.6247 0.3094